# Calculated deprotonation enthalpies (gas phase, 298.15 K, ±2 kJ/mol)

## O=C(OCC1CC1)c1cccc(O)c1

ion formed: atom | deprotonation enthalpy (kJ/mol)
O=C(OCC1CC1)c1cccc([O-])c1: O | 1437.0

## O=C(OCCO)c1cccc(-c2ccccc2)c1

O=C(OCC[O-])c1cccc(-c2ccccc2)c1: O | 1544.5

## O=C(OCCO)c1cccc(C(F)(F)F)c1

O=C(OCC[O-])c1cccc(C(F)(F)F)c1: O | 1531.1

## O=C(OCCO)c1cccc(CO)c1

O=C(OCCO)c1cccc(C[O-])c1: O | 1514.3
O=C(OCC[O-])c1cccc(CO)c1: O | 1539.3

## O=C(OCCO)c1cccc(F)c1

O=C(OCC[O-])c1cccc(F)c1: O | 1538.7

## O=C(OCCO)c1cccc([N+](=O)[O-])c1

O=C(OCC[O-])c1cccc([N+](=O)[O-])c1: O | 1508.6